Computed conformers of O=S(=O)(Nc1cncnc1)[C@@H]1CCC[C@@H]2SCC[C@H]21 (isolated molecules, atoms numbered as in the SMILES, hydrogens last, machine-learned potential, ±0.004 eV)

conformer: shape | relative energy (eV)
1: O1-S2-N4-C5 -172°; S2-N4-C5-C6 -49°; O1-S2-C11-C12 59°; S2 on C11 equatorial; S16 on C15 equatorial; C18 on C19 equatorial | 0.000
2: O1-S2-N4-C5 172°; S2-N4-C5-C6 -140°; O1-S2-C11-C12 87°; S2 on C11 equatorial; S16 on C15 equatorial; C18 on C19 equatorial | 0.025
3: O1-S2-N4-C5 179°; S2-N4-C5-C6 128°; O1-S2-C11-C12 -169°; S2 on C11 equatorial; S16 on C15 equatorial; C18 on C19 equatorial | 0.038
4: O1-S2-N4-C5 155°; S2-N4-C5-C6 -156°; O1-S2-C11-C12 59°; S2 on C11 equatorial; S16 on C15 equatorial; C18 on C19 equatorial | 0.053
5: O1-S2-N4-C5 -133°; S2-N4-C5-C6 138°; O1-S2-C11-C12 -166°; S2 on C11 equatorial; S16 on C15 equatorial; C18 on C19 equatorial | 0.055